**Effects of one substituent, computed (gas phase, 298.15 K, ±2 kJ/mol)**

**Bond dissociation enthalpy**

| substituent | molecule | product | bond dissociation enthalpy (kJ/mol) |
| --- | --- | --- | --- |
| dimethylamino | C#CCNS(=O)(=O)c1cccc(N(C)C)c1 | C#CCNS(=O)(=O)c1[c]c(N(C)C)ccc1 + [H] | 472 |
| ethyl | C#CCNS(=O)(=O)c1cccc(CC)c1 | C#CCNS(=O)(=O)c1[c]c(CC)ccc1 + [H] | 476 |
| methoxy | C#CCNS(=O)(=O)c1cccc(OC)c1 | C#CCNS(=O)(=O)c1[c]c(OC)ccc1 + [H] | 478 |
| methyl | C#CCNS(=O)(=O)c1cccc(C)c1 | C#CCNS(=O)(=O)c1[c]c(C)ccc1 + [H] | 478 |
| mercapto | C#CCNS(=O)(=O)c1cccc(S)c1 | C#CCNS(=O)(=O)c1[c]c(S)ccc1 + [H] | 478 |
| H | C#CCNS(=O)(=O)c1ccccc1 | C#CCNS(=O)(=O)c1[c]cccc1 + [H] | 480 |
| carboxy | C#CCNS(=O)(=O)c1cccc(C(=O)O)c1 | C#CCNS(=O)(=O)c1[c]c(C(=O)O)ccc1 + [H] | 482 |
| hydroxy | C#CCNS(=O)(=O)c1cccc(O)c1 | C#CCNS(=O)(=O)c1[c]c(O)ccc1 + [H] | 482 |

| substituent | molecule | product | bond dissociation enthalpy (kJ/mol) |
| --- | --- | --- | --- |
| 2-thienyl | CC(=O)OCC(CC=O)c1cccs1 | [CH2]OC(C)=O + O=CC[CH]c1cccs1 | 311 |
| acetyl | CC(=O)OCC(CC=O)C(C)=O | [CH2]OC(C)=O + CC(=O)[CH]CC=O | 343 |
| dihydroxyboryl | CC(=O)OCC(CC=O)B(O)O | [CH2]OC(C)=O + O=CC[CH]B(O)O | 350 |
| acetamido | CC(=O)NC(CC=O)COC(C)=O | CC(=O)N[CH]CC=O + [CH2]OC(C)=O | 353 |
| methoxy | COC(CC=O)COC(C)=O | CO[CH]CC=O + [CH2]OC(C)=O | 358 |
| phenoxy | CC(=O)OCC(CC=O)Oc1ccccc1 | [CH2]OC(C)=O + O=CC[CH]Oc1ccccc1 | 362 |
| trifluoromethoxy | CC(=O)OCC(CC=O)OC(F)(F)F | [CH2]OC(C)=O + O=CC[CH]OC(F)(F)F | 372 |
| H | CC(=O)OCCCC=O | [CH2]OC(C)=O + [CH2]CC=O | 376 |

**Proton affinity**

| substituent | molecule | product | proton affinity (kJ/mol) |
| --- | --- | --- | --- |
| nitro | CC(C)(C)CC(=O)C[N+](=O)[O-] | CC(C)(C)CC(=[OH+])C[N+](=O)[O-] | 816 |
| fluoro | CC(C)(C)CC(=O)CF | CC(C)(C)CC(=[OH+])CF | 822 |
| H | CC(=O)CC(C)(C)C | CC(=[OH+])CC(C)(C)C | 836 |
| methylsulfonyl | CC(C)(C)CC(=O)CS(C)(=O)=O | CC(C)(C)CC(=[OH+])CS(C)(=O)=O | 844 |
| mercapto | CC(C)(C)CC(=O)CS | CC(C)(C)CC(=[OH+])CS | 852 |
| cyclopropyl | CC(C)(C)CC(=O)CC1CC1 | CC(C)(C)CC(=[OH+])CC1CC1 | 872 |
| hydroxymethyl | CC(C)(C)CC(=O)CCO | CC(C)(C)CC(=[OH+])CCO | 880 |
| amino | CC(C)(C)CC(=O)CN | CC(C)(C)CC(=[OH+])CN | 896 |